**Computed geometry (gas phase, Å, at the energy minimum)**

**CCO[C@@H]1C[C@H](C#N)[C@H](C)C1, C9H15NO**

Rotational constants (GHz): 1.905, 0.628, 0.583

26
CCO[C@@H]1C[C@H](C#N)[C@H](C)C1 C9H15NO
C -0.002 3.110 0.639
C 0.262 -0.618 0.822
H 2.123 -0.856 -0.264
H 2.308 -0.251 1.385
H -2.236 -1.234 0.334
C -0.517 0.695 1.066
H -1.061 0.714 2.009
H 0.241 -1.261 1.708
C 1.181 1.385 -1.439
H -1.349 -2.665 0.875
H 0.259 0.838 -1.630
H 1.035 2.426 -1.722
C -1.957 -2.723 -1.196
O -0.261 -1.349 -0.273
H -1.200 -3.439 -1.511
N -0.440 4.137 0.336
C 1.695 -0.191 0.484
C 0.547 1.806 1.001
H 2.551 1.787 0.164
H 1.015 1.912 1.982
C 1.605 1.264 0.018
H -1.239 0.826 0.260
H -2.879 -3.262 -0.983
H 1.952 0.961 -2.082
H -2.140 -2.031 -2.015
C -1.492 -1.979 0.031

**CCO[C@H]1C[C@@H](C)[C@H](OC)C[C@@H]1NS(=O)(=O)c1cncnc1, C14H23N3O4S**

Rotational constants (GHz): 0.347, 0.192, 0.158

45
CCO[C@H]1C[C@@H](C)[C@H](OC)C[C@@H]1NS(=O)(=O)c1cncnc1 C14H23N3O4S
H -0.923 -1.243 -3.894
N -1.824 -0.772 -0.696
C -0.539 -0.239 -3.766
C -0.444 0.946 2.416
H 0.330 -0.864 3.191
C 0.306 -1.099 0.431
H -1.057 2.667 -2.144
O -3.301 -0.740 -2.648
C -1.143 0.649 -2.883
C 1.335 -0.446 1.339
C -0.612 1.927 -2.796
H 2.756 -3.658 -2.354
H 2.153 -1.139 1.540
H -0.086 -2.008 0.913
C 1.794 0.663 3.541
C 0.960 1.359 -4.318
H -2.819 2.109 3.099
H -1.892 -0.582 2.009
H 1.068 -3.283 -2.719
H 2.611 -0.032 3.734
H 2.711 -2.117 -0.419
N 0.450 2.293 -3.518
H -0.413 0.744 -0.306
H 1.374 0.981 4.492
O -0.993 1.282 3.674
H 2.303 -2.035 -2.894
S -2.493 0.137 -1.870
C 1.990 -2.887 -2.294
H 2.210 1.539 3.040
O 0.807 -1.434 -0.851
C 1.776 -2.472 -0.860
C -1.897 2.365 3.625
H -0.065 1.863 1.935
H -1.483 -1.639 -1.094
C -1.477 0.293 1.504
H 1.416 -3.312 -0.255
H -2.140 2.622 4.652
C -0.842 -0.134 0.192
O -3.008 1.316 -1.254
N 0.520 0.109 -4.492
H -2.300 0.972 1.284
H 1.764 0.412 0.811
C 0.732 0.011 2.668
H 1.827 1.644 -4.898
H -1.442 3.232 3.136

**CCO[C@H]1C[C@H](C)[C@]2(C)[C@@H]1[C@H](NO)C[C@H]2N(C)C, C14H28N2O2**

Rotational constants (GHz): 0.638, 0.308, 0.224

46
CCO[C@H]1C[C@H](C)[C@]2(C)[C@@H]1[C@H](NO)C[C@H]2N(C)C C14H28N2O2
H 2.672 1.011 1.943
C 0.407 0.951 -1.802
C -1.043 0.314 -4.625
O -3.127 -2.038 -0.778
O -1.853 0.016 -2.318
C -1.918 -0.456 -3.657
H 2.548 -0.725 0.693
C 0.545 0.074 0.447
H -3.091 -2.316 1.123
C 0.561 -0.024 4.275
H 0.015 0.183 -4.402
H -1.488 0.533 0.056
H -0.053 1.784 -2.331
H -1.220 -0.044 -5.639
H -3.059 -1.235 -1.315
C -0.804 -0.293 -0.183
N 1.153 -0.020 2.944
H -0.878 -2.415 0.242
H -1.723 -0.903 2.651
H -0.104 -0.874 4.399
C 2.100 1.075 2.862
H -1.661 -1.521 -3.675
H 1.813 -1.134 -0.854
C -1.321 -1.480 0.598
H -0.012 0.896 4.473
C -0.857 -1.133 2.029
N -2.778 -1.552 0.533
H 2.794 1.009 3.699
H -0.184 -1.153 -2.072
H -0.327 -1.970 2.483
H 1.352 -0.101 5.018
C -0.601 -0.221 -1.677
H -2.965 -0.359 -3.941
C 2.225 1.977 -0.388
H -1.275 1.377 -4.588
H 0.128 2.119 -0.004
H -0.469 1.017 2.091
H 2.478 2.484 0.539
C 1.612 -0.997 0.209
H 1.607 2.060 2.901
H 1.288 0.651 -2.374
H 2.988 1.224 -0.593
C 0.832 1.364 -0.365
H 1.311 -1.957 0.624
C 0.108 0.086 1.933
H 2.277 2.717 -1.188

**CCO[C@H]1C[C@@H](C)[C@]2(C)[C@H]1[C@@H](NO)C[C@@H]2N(C)C, C14H28N2O2**

Rotational constants (GHz): 0.672, 0.293, 0.243

46
CCO[C@H]1C[C@@H](C)[C@]2(C)[C@H]1[C@@H](NO)C[C@@H]2N(C)C C14H28N2O2
C -1.043 -0.750 1.253
H -0.799 -1.920 -2.042
H 0.314 -0.144 -2.704
C -1.129 -3.089 1.925
H 2.171 3.437 -3.812
H -0.517 2.411 -2.774
H -1.529 -2.095 4.259
H 2.379 -1.097 -1.956
C 1.819 -0.552 -1.198
H 0.149 0.565 2.501
C 1.127 -1.486 -0.174
H -1.306 0.715 -1.092
H 1.224 4.193 -2.530
C 1.162 3.591 -3.435
O 1.289 1.581 -2.186
H -2.237 -1.534 -1.098
H -2.757 -1.375 3.195
N -0.449 2.660 0.222
C 1.930 -1.517 1.123
H 1.523 -2.210 1.852
H -0.688 3.886 1.652
H -1.428 -0.387 3.833
H 1.969 -0.534 1.592
H 1.118 -2.504 -0.571
C -1.686 -1.374 3.458
H 2.956 -1.808 0.891
H 0.434 1.658 -4.058
C -0.371 -1.009 -0.121
H -1.025 -3.735 2.796
H -0.415 -3.421 1.176
N -0.846 -1.724 2.324
H -2.125 -0.691 1.027
H -1.402 1.262 2.045
C 0.738 0.330 -1.812
C 0.056 1.311 0.456
C 0.503 2.264 -3.148
H 1.145 1.346 0.564
H 2.526 0.102 -0.686
C -0.571 0.654 1.689
C -1.213 -1.906 -1.033
H -2.147 -3.217 1.524
C -0.324 0.410 -0.719
O 0.098 3.498 1.264
H 0.034 3.001 -0.604
H -1.248 -2.936 -0.688
H 0.590 4.143 -4.179

**CCO[C@H]1C[C@H]2CCCN[C@@]2(/C=C/Nc2nnn[nH]2)[C@@H](C)C1, C15H26N6O**

Rotational constants (GHz): 0.638, 0.129, 0.121

48
CCO[C@H]1C[C@H]2CCCN[C@@]2(/C=C/Nc2nnn[nH]2)[C@@H](C)C1 C15H26N6O
H -3.080 1.148 -0.726
N 0.860 -1.137 6.033
H -1.295 1.566 -2.333
C -2.774 -0.974 -0.433
C -0.666 0.823 -1.837
C 1.669 0.113 -1.406
H -1.310 1.958 4.322
H 2.193 1.160 -5.815
N -0.023 -0.616 6.801
C 2.371 -0.867 0.780
C 1.237 0.652 -5.710
H 1.355 -0.708 4.076
O 1.097 1.347 -3.461
H -0.787 1.822 0.033
C -0.567 1.101 2.597
N -0.439 -1.525 0.011
H 0.185 -2.191 0.449
H 0.447 1.342 -5.999
H -2.730 0.679 0.930
H 2.722 0.337 -1.590
H -2.042 -1.816 1.397
C -1.823 -1.887 0.321
C -0.987 0.813 -0.341
C 1.041 0.196 -4.284
H 0.078 -0.312 -4.177
C -0.259 0.390 4.938
C -0.081 -0.167 0.441
N -0.751 0.338 6.158
H -3.803 -1.209 -0.158
H -0.099 -0.936 2.513
H 2.258 -1.882 0.397
C -2.467 0.486 -0.112
N 0.727 -0.513 4.834
H 1.825 -0.514 -4.003
H 1.614 1.105 0.486
C 1.408 0.101 0.099
C 0.795 1.151 -2.086
H -1.972 -2.924 0.024
C -0.255 -0.024 1.948
H 1.458 -0.880 -1.808
H 3.399 -0.565 0.582
H 2.241 -0.891 1.862
H 1.220 -0.203 -6.385
H 1.012 2.126 -1.640
H -2.674 -1.159 -1.503
N -0.644 1.285 3.983
H -0.787 2.013 2.060
H -0.897 -0.153 -2.263

**CCO[C@H]1C[C@H](C)C[C@H]2CCN[C@H](F)C[C@@H]21, C13H24FNO**

Rotational constants (GHz): 0.594, 0.399, 0.255

40
CCO[C@H]1C[C@H](C)C[C@H]2CCN[C@H](F)C[C@@H]21 C13H24FNO
H 0.874 0.406 -0.759
C -0.850 0.594 0.483
O -0.737 1.962 0.111
H -0.046 -2.187 -2.024
C 2.932 0.400 1.041
H -0.059 -1.915 0.953
C 0.519 -0.036 0.177
C -0.613 -1.898 -1.136
H 3.238 1.317 0.539
H -2.800 0.651 -0.422
H -1.201 -2.775 -0.849
N 3.395 -0.705 0.308
H -1.570 4.325 -0.706
H -2.664 2.520 0.627
H 2.609 -2.095 1.712
F 3.561 0.479 2.320
C -1.572 -0.767 -1.504
C 1.662 -2.338 -0.235
C 1.447 0.369 1.324
H -3.390 -0.468 -2.647
H -2.395 -1.810 -3.216
H -2.046 4.910 0.894
H -1.031 -0.026 -2.101
H 4.399 -0.695 0.228
C -1.624 2.809 0.814
H -0.354 4.519 0.559
C -2.023 -0.089 -0.223
C -1.384 4.229 0.362
H 1.423 -3.403 -0.150
H 3.637 -2.755 0.458
H 1.984 -2.167 -1.265
C -2.741 -1.283 -2.326
H 1.285 -0.305 2.170
H -2.466 -0.843 0.436
C 0.369 -1.555 0.009
H -1.445 2.709 1.892
H -1.010 0.545 1.569
H -3.341 -1.981 -1.738
C 2.857 -2.018 0.650
H 1.172 1.368 1.664